Electron affinities of radicals (calculated, isolated molecules, 298.15 K, from a machine-learned potential, ±0.5 kcal/mol)

radical: anion, electron affinity (kcal/mol)
C=CC(=O)[CH]C(=O)SC: C=CC(=O)[CH-]C(=O)SC, 72.2